Distorted molecules: calculated positions (Å) and forces (eV/Å, ±0.009); atoms in the order of the SMILES, hydrogens last

**O=C[C@H](Cc1ccccc1)CC(F)(F)F**

Energy above the relaxed shape: 4.983 eV

Positions:
O1 1.677 1.076 -2.268
C2 1.855 1.267 -1.039
C3 0.839 1.644 -0.026
C4 0.766 0.666 1.042
C5 0.341 -0.679 0.663
C6 -0.905 -1.350 1.056
C7 -1.335 -2.542 0.789
C8 -0.364 -3.377 -0.046
C9 0.840 -2.895 -0.218
C10 1.133 -1.605 -0.056
C11 -0.567 1.594 -0.908
C12 -1.477 2.474 -0.108
F13 -1.944 2.020 0.977
F14 -2.757 2.524 -0.919
F15 -1.298 3.717 -0.019
H16 2.908 1.076 -0.571
H17 0.992 2.531 0.204
H18 0.076 0.913 1.894
H19 1.906 0.538 1.456
H20 -1.711 -0.541 1.524
H21 -2.334 -2.736 0.974
H22 -0.948 -4.305 -0.260
H23 1.521 -3.601 -0.776
H24 2.352 -1.381 -0.128
H25 -0.506 2.129 -1.913
H26 -1.050 0.662 -1.038

Forces:
O1 0.503 0.734 3.719
C2 2.228 -1.452 -2.908
C3 -4.275 -7.435 -6.399
C4 2.232 -1.159 3.801
C5 -0.900 -4.861 -1.280
C6 -0.538 8.889 2.131
C7 3.192 -3.361 -3.586
C8 -7.679 -0.564 3.648
C9 2.115 -3.914 -3.477
C10 5.174 4.627 2.418
C11 1.623 3.696 0.862
C12 -5.157 -1.517 -4.906
F13 0.080 -1.340 3.223
F14 1.442 -0.673 0.316
F15 2.385 3.000 0.708
H16 -1.283 0.349 -0.843
H17 1.369 8.088 2.621
H18 0.985 0.472 -0.684
H19 -2.619 0.418 -0.456
H20 2.006 -2.202 -0.761
H21 -1.551 -1.106 0.309
H22 1.901 0.234 -0.405
H23 -0.284 1.165 0.756
H24 -3.321 -0.156 -0.310
H25 0.367 -0.908 1.403
H26 0.003 -1.026 0.100

Bond to hydrogen, length, relaxed length, force on H away from its neighbour:
C2–H16 1.168 1.106 -1.551
C3–H17 0.929 1.096 8.597
C4–H18 1.124 1.088 -1.020
C4–H19 1.220 1.093 -2.647
C6–H20 1.234 1.081 -3.042
C7–H21 1.034 1.080 1.761
C8–H22 1.117 1.080 -1.111
C9–H23 1.129 1.080 -1.274
C10–H24 1.241 1.084 -3.271
C11–H25 1.140 1.089 -1.643
C11–H26 1.058 1.090 0.890

**FC(F)/C=C\Br**

Energy above the relaxed shape: 0.492 eV

Positions:
F1 0.709 -1.569 -1.350
C2 0.059 -1.054 -0.204
F3 -1.170 -1.810 -0.133
C4 -0.342 0.365 -0.387
C5 0.054 1.266 0.494
Br6 1.194 1.103 2.044
H7 0.611 -1.270 0.622
H8 -0.943 0.575 -1.299
H9 -0.211 2.321 0.217

Forces:
F1 -0.733 0.900 1.609
C2 -3.280 -1.232 -3.984
F3 1.882 0.918 0.071
C4 0.543 -1.540 -0.337
C5 -0.092 2.577 -0.519
Br6 -0.799 -0.120 -1.012
H7 1.534 -0.648 2.172
H8 0.534 0.116 1.006
H9 0.409 -0.969 0.993

Bond to hydrogen, length, relaxed length, force on H away from its neighbour:
C2–H7 1.017 1.086 2.735
C4–H8 1.112 1.083 -1.092
C5–H9 1.122 1.078 -1.252

**C=C(C)CC(=O)/C=C/c1ccc(N)cc1**

Energy above the relaxed shape: 8.546 eV

Positions:
C1 -0.427 -1.263 -3.902
C2 0.717 -1.794 -3.157
C3 2.081 -1.325 -3.500
C4 0.550 -2.801 -2.022
C5 1.299 -2.232 -0.757
O6 2.191 -2.505 -0.225
C7 0.336 -0.986 -0.157
C8 0.562 -0.500 1.117
C9 -0.147 0.496 1.574
C10 -1.249 0.989 1.058
C11 -1.965 2.219 1.931
C12 -1.364 2.621 3.152
N13 -2.060 3.713 3.647
C14 -0.158 2.044 3.581
C15 0.367 1.111 2.890
H16 -0.327 -0.613 -4.685
H17 -1.302 -1.706 -3.529
H18 2.633 -2.004 -3.805
H19 2.334 -0.715 -2.752
H20 1.971 -0.526 -4.399
H21 -0.349 -3.106 -1.940
H22 1.164 -3.504 -2.249
H23 -0.656 -0.756 -0.801
H24 1.591 -0.869 1.273
H25 -1.638 0.681 0.250
H26 -2.944 2.470 1.570
H27 -3.100 3.808 3.590
H28 -1.677 3.722 4.743
H29 0.102 2.522 4.504
H30 1.347 0.765 3.178

Forces:
C1 4.521 -3.818 4.924
C2 -4.331 1.810 -2.724
C3 -7.024 6.568 -2.359
C4 5.086 6.649 -0.088
C5 -16.410 7.001 -5.685
O6 13.067 -4.736 6.463
C7 -1.329 -1.457 -1.282
C8 4.400 -6.018 -7.006
C9 -0.099 5.416 7.325
C10 -1.551 7.126 7.947
C11 3.437 -4.842 -1.714
C12 -4.137 -0.525 -5.451
N13 1.917 0.907 6.156
C14 -3.539 4.465 2.493
C15 2.488 -4.485 -4.177
H16 0.096 1.380 -1.687
H17 -1.613 0.063 -0.180
H18 5.679 -6.170 -2.180
H19 2.146 1.847 3.120
H20 0.209 -1.925 1.751
H21 -6.263 -1.830 1.237
H22 3.504 -5.228 -1.765
H23 2.441 -0.486 1.501
H24 -0.488 0.592 1.642
H25 -3.101 -2.010 -5.763
H26 -0.112 0.588 0.131
H27 1.643 -0.784 0.045
H28 -2.070 0.777 -3.315
H29 1.347 -0.419 0.517
H30 0.085 -0.455 0.124

Bond to hydrogen, length, relaxed length, force on H away from its neighbour:
C1–H16 1.023 1.081 2.178
C1–H17 1.049 1.083 1.254
C3–H18 0.927 1.090 8.621
C3–H19 0.998 1.092 4.012
C3–H20 1.208 1.087 -2.596
C4–H21 0.953 1.092 6.601
C4–H22 0.961 1.090 6.483
C7–H23 1.205 1.082 -2.905
C8–H24 1.104 1.085 -0.421
C10–H25 0.948 1.081 6.836
C11–H26 1.073 1.083 0.196
N13–H27 1.046 1.004 -1.707
N13–H28 1.161 1.007 -3.806
C14–H29 1.071 1.082 0.585
C15–H30 1.078 1.082 0.256

**C[S@](=O)[C@H](N)C(=O)NCOC(F)(F)F**

Energy above the relaxed shape: 0.490 eV

Positions:
C1 0.309 1.692 3.324
S2 0.436 0.406 2.074
O3 1.783 0.654 1.480
C4 -0.786 1.139 0.899
N5 -2.075 1.172 1.498
C6 -0.745 0.373 -0.360
O7 -1.827 -0.084 -0.840
N8 0.448 0.173 -0.943
C9 0.581 -0.652 -2.070
O10 0.686 -2.044 -1.666
C11 0.845 -2.934 -2.621
F12 1.884 -2.666 -3.405
F13 0.985 -4.139 -2.132
F14 -0.218 -2.927 -3.479
H15 0.554 2.638 2.899
H16 1.007 1.391 4.170
H17 -0.727 1.608 3.760
H18 -0.381 2.154 0.714
H19 -2.419 2.087 1.670
H20 -2.705 0.643 0.962
H21 1.240 0.368 -0.413
H22 1.450 -0.380 -2.680
H23 -0.365 -0.558 -2.732

Forces:
C1 -0.903 -1.837 2.057
S2 0.380 0.340 0.551
O3 0.114 -0.212 -0.358
C4 0.415 1.606 0.824
N5 0.949 -0.139 0.802
C6 -3.509 -2.056 -1.996
O7 2.602 1.148 1.056
N8 -0.840 -0.475 -0.972
C9 -1.742 -0.218 -2.279
O10 0.148 0.537 1.261
C11 -0.922 0.393 -1.573
F12 0.743 0.001 -0.145
F13 -0.073 -0.092 0.294
F14 0.199 -0.311 0.468
H15 0.149 0.669 -0.244
H16 -0.641 0.466 -1.287
H17 0.953 0.450 -0.572
H18 -0.036 -0.414 0.045
H19 -0.156 0.559 0.012
H20 -0.945 -0.698 -0.784
H21 1.693 0.509 1.144
H22 -0.097 -0.108 0.467
H23 1.521 -0.120 1.230

Bond to hydrogen, length, relaxed length, force on H away from its neighbour:
C1–H15 1.066 1.089 0.725
C1–H16 1.137 1.086 -1.474
C1–H17 1.127 1.087 -1.131
C4–H18 1.108 1.093 -0.400
N5–H19 0.993 1.008 0.571
N5–H20 0.982 1.014 1.410
N8–H21 0.973 1.017 2.104
C9–H22 1.096 1.087 -0.364
C9–H23 1.158 1.086 -1.955

**C#CBC[SiH3]**

Energy above the relaxed shape: 3.169 eV

Positions:
C1 -2.576 0.052 1.227
C2 -1.611 0.454 0.931
B3 -0.173 0.878 0.625
C4 0.469 0.635 -0.741
Si5 1.417 -0.961 -0.754
H6 -3.753 -0.372 1.309
H7 0.516 1.542 1.584
H8 1.246 1.418 -1.041
H9 -0.116 0.539 -1.426
H10 2.086 -1.313 -1.828
H11 0.360 -1.991 -0.528
H12 2.227 -0.925 0.531

Forces:
C1 -20.520 -7.981 4.514
C2 16.566 6.374 -4.461
B3 0.959 1.686 1.855
C4 7.969 2.282 6.492
Si5 -2.406 0.272 5.141
H6 4.298 1.479 -0.002
H7 -1.294 -1.397 -1.756
H8 -0.966 -0.816 0.629
H9 -7.169 -0.943 -8.002
H10 2.288 -0.724 -3.506
H11 0.269 -0.022 -0.108
H12 0.003 -0.211 -0.796

Bond to hydrogen, length, relaxed length, force on H away from its neighbour:
C1–H6 1.254 1.063 -4.535
B3–H7 1.355 1.191 -2.586
C4–H8 1.143 1.090 -1.381
C4–H9 0.906 1.091 10.780
Si5–H10 1.313 1.474 4.227
Si5–H11 1.493 1.474 -0.192
Si5–H12 1.519 1.476 -0.677

**CCOCOC**

Energy above the relaxed shape: 1.154 eV

Positions:
C1 -2.253 0.966 -0.140
C2 -1.213 0.221 0.472
O3 0.076 0.758 0.281
C4 1.088 0.066 0.865
O5 1.336 -1.196 0.322
C6 1.935 -1.075 -0.926
H7 -3.206 0.513 -0.193
H8 -1.987 1.102 -1.244
H9 -2.299 2.014 0.206
H10 -1.490 -0.013 1.454
H11 -1.183 -0.870 0.038
H12 0.792 -0.149 2.006
H13 2.038 0.712 0.883
H14 2.133 -2.006 -1.288
H15 1.205 -0.485 -1.678
H16 2.886 -0.405 -0.941

Forces:
C1 -0.012 3.456 -3.933
C2 1.639 -4.892 -0.938
O3 -0.694 1.318 -0.519
C4 0.700 -0.316 3.933
O5 0.223 0.402 0.310
C6 -0.721 4.849 -1.641
H7 -0.879 -0.560 0.600
H8 -0.274 -0.138 1.167
H9 -0.262 -0.544 0.239
H10 0.398 0.248 2.205
H11 -0.155 1.768 0.333
H12 0.714 0.319 -2.231
H13 -1.375 -0.815 -0.391
H14 0.573 -2.433 -0.980
H15 1.432 -1.443 1.436
H16 -1.307 -1.218 0.407

Bond to hydrogen, length, relaxed length, force on H away from its neighbour:
C1–H7 1.057 1.089 1.003
C1–H8 1.144 1.088 -1.207
C1–H9 1.105 1.089 -0.430
C2–H10 1.047 1.096 1.908
C2–H11 1.175 1.092 -1.769
C4–H12 1.198 1.092 -2.358
C4–H13 1.149 1.093 -1.601
C6–H14 1.018 1.086 2.684
C6–H15 1.203 1.090 -2.475
C6–H16 1.163 1.094 -1.775

**C#C/C=C\CS**

Energy above the relaxed shape: 0.786 eV

Positions:
C1 -1.123 -0.171 2.423
C2 -0.967 0.314 1.235
C3 -0.969 0.866 -0.045
C4 -0.184 0.363 -1.040
C5 0.674 -0.836 -0.904
S6 2.361 -0.341 -1.085
H7 -1.104 -0.499 3.336
H8 -1.541 1.805 -0.274
H9 -0.190 0.880 -1.995
H10 0.442 -1.284 -0.005
H11 0.358 -1.548 -1.710
H12 2.494 0.362 0.038

Forces:
C1 0.847 4.091 -10.430
C2 -1.297 -2.581 6.856
C3 0.459 1.017 -1.959
C4 -1.104 0.800 0.318
C5 -1.325 0.569 -2.129
S6 1.215 -0.365 -0.486
H7 0.060 -1.691 4.560
H8 0.504 -1.126 0.536
H9 0.068 -0.108 0.081
H10 -0.026 -1.140 1.994
H11 0.851 0.488 0.500
H12 -0.253 0.048 0.155

Bond to hydrogen, length, relaxed length, force on H away from its neighbour:
C1–H7 0.970 1.061 4.863
C3–H8 1.123 1.081 -1.307
C4–H9 1.086 1.083 -0.123
C5–H10 1.031 1.086 2.240
C5–H11 1.121 1.089 -0.909
S6–H12 1.332 1.339 0.131

**CN(C)C[C@H](Cl)C(=O)O**

Energy above the relaxed shape: 2.672 eV

Positions:
C1 0.352 -1.615 1.033
N2 0.166 -0.674 -0.125
C3 -0.329 -1.397 -1.232
C4 -0.808 0.220 0.277
C5 -0.540 1.734 -0.163
Cl6 -0.675 1.910 -1.735
C7 0.972 2.188 0.426
O8 1.047 3.388 0.905
O9 1.959 1.421 0.076
H10 0.987 -2.273 0.604
H11 -0.476 -2.246 1.291
H12 0.830 -1.081 1.811
H13 0.560 -2.018 -1.626
H14 -1.147 -1.975 -1.067
H15 -0.499 -0.691 -1.975
H16 -1.772 0.019 -0.021
H17 -0.918 0.258 1.390
H18 -1.227 2.328 0.380
H19 1.419 0.394 -0.140

Forces:
C1 -0.122 1.244 -1.466
N2 0.810 -1.232 2.499
C3 5.058 -0.762 -2.334
C4 -0.441 4.993 2.787
C5 2.775 -2.447 6.754
Cl6 -0.256 0.977 -5.813
C7 -2.315 5.397 -0.198
O8 0.079 -5.254 -1.525
O9 -1.444 -3.190 -0.010
H10 2.657 -2.374 -0.698
H11 -1.091 0.504 0.349
H12 0.120 0.270 0.989
H13 -1.572 0.486 0.475
H14 -2.450 -1.730 0.808
H15 -0.648 0.945 -1.521
H16 -2.226 -0.899 -1.157
H17 0.471 0.083 -0.721
H18 -0.580 0.721 0.455
H19 1.174 2.267 0.328

Bond to hydrogen, length, relaxed length, force on H away from its neighbour:
C1–H10 1.010 1.087 3.513
C1–H11 1.073 1.096 0.630
C1–H12 1.058 1.087 0.918
C3–H13 1.154 1.088 -1.635
C3–H14 1.015 1.097 3.091
C3–H15 1.039 1.084 1.836
C4–H16 1.029 1.094 2.596
C4–H17 1.119 1.093 -0.761
C5–H18 1.058 1.086 1.015
O9–H19 1.180 0.993 -2.570